## Conformers (calculated, gas phase, atoms numbered as in the SMILES, hydrogens last, machine-learned potential, ±0.1 kcal/mol)

### CO[C@H]1[C@H](C(C)=O)NC[C@@H]2S[C@]12Cl

| conformer | shape | energy above the lowest (kcal/mol) |
| --- | --- | --- |
| 1 | C1-O2-C3-C4 140°; C3-C4-C5-C6 155° | 0.00 |
| 2 | C1-O2-C3-C4 170°; C3-C4-C5-C6 62°; hydrogen bond N8-H···O7 2.14 Å | 2.78 |
| 3 | C1-O2-C3-C4 165°; C3-C4-C5-C6 153° | 3.04 |
| 4 | C1-O2-C3-C4 151°; C3-C4-C5-C6 -56° | 4.05 |

### CO[C@H]1[C@@H](C(C)=O)NC[C@H]2S[C@]21Cl

| conformer | shape | energy above the lowest (kcal/mol) |
| --- | --- | --- |
| 1 | C1-O2-C3-C4 168°; C3-C4-C5-C6 113° | 0.00 |
| 2 | C1-O2-C3-C4 170°; C3-C4-C5-C6 -62° | 1.83 |
| 3 | C1-O2-C3-C4 170°; C3-C4-C5-C6 -45° | 2.70 |
| 4 | C1-O2-C3-C4 122°; C3-C4-C5-C6 -45° | 4.06 |